Proton affinities (calculated, gas phase, 298.15 K, ±1.9 kJ/mol)

N#Cc1ccc(CS(N)(=O)=O)cc1:

| ion formed | atom | proton affinity (kJ/mol) |
| --- | --- | --- |
| [NH+]#Cc1ccc(CS(N)(=O)=O)cc1 | N | 817.4 |
| N#Cc1ccc(CS(N)(=O)=[OH+])cc1 | O | 783.4 |

NCCS(N)(=O)=O:

| ion formed | atom | proton affinity (kJ/mol) |
| --- | --- | --- |
| NS(=O)(=O)CC[NH3+] | N | 924.6 |

NCS(N)(=O)=O:

| ion formed | atom | proton affinity (kJ/mol) |
| --- | --- | --- |
| NS(=O)(=O)C[NH3+] | N | 860.1 |
| NCS(N)(=O)=[OH+] | O | 808.6 |

NS(=O)(=O)CB(O)O:

| ion formed | atom | proton affinity (kJ/mol) |
| --- | --- | --- |
| NS(=O)(=[OH+])CB(O)O | O | 809.3 |

NS(=O)(=O)CC(=O)O:

| ion formed | atom | proton affinity (kJ/mol) |
| --- | --- | --- |
| NS(=O)(=O)CC(O)=[OH+] | O | 807.9 |
| NS(=O)(=[OH+])CC(=O)O | O | 805.3 |

NS(=O)(=O)CC(F)(F)F:

| ion formed | atom | proton affinity (kJ/mol) |
| --- | --- | --- |
| NS(=O)(=[OH+])CC(F)(F)F | O | 757.6 |